Heats of reaction, calculated (isolated molecules, 298.15 K, ±1.8 to 4 kJ/mol)

reaction	type	heat of reaction (kJ/mol)	ΔG (kJ/mol)
O=C(O)COS(=O)(=O)O -> COS(=O)(=O)O + carbon dioxide, O=C=O	loss of carbon dioxide	-21.9	-71.7
O=C(O)COS(=O)(=O)O + methane, C -> CCOS(=O)(=O)O + formic acid, O=CO	exchange of groups with methane	32.7	18.7
C=CN1CCC(F)CC1=O + hydrogen bromide, Br -> O=C1CC(F)CCN1CCBr	addition of hydrogen bromide to the C=C bond	-62.0	-16.8
C=CN1CCC(F)CC1=O + chlorine, ClCl -> C=CN1CC(Cl)C(F)CC1=O + hydrogen chloride, Cl	chlorination of a saturated carbon	-115.8	-113.4
O=C(NC12CSCNC1CCN2)C1CC1 + chlorine, ClCl -> O=C(NC12CSCNC1(Cl)CCN2)C1CC1 + hydrogen chloride, Cl	chlorination of a saturated carbon	-121.2	-117.3
O=C(NC12CSCNC1CCN2)C1CC1 + methane, C -> methylcyclopropane, CC1CC1 + O=CNC12CSCNC1CCN2	exchange of groups with methane	52.1	41.7
C#CCC(CBr)=NC + hydrogen, [H][H] -> C#CCC(CBr)NC	hydrogenation of the C=N bond	-97.1	-57.8
C#CCC(CBr)=NC + hydrogen chloride, Cl -> C#CCC(CCl)=NC + hydrogen bromide, Br	exchange of bromine for chlorine	11.1	10.7
SCOCCl + water, O -> OCOCS + hydrogen chloride, Cl	exchange of chlorine for hydroxyl	4.4	6.8
SCOCCl + chlorine, ClCl -> SCOC(Cl)Cl + hydrogen chloride, Cl	chlorination of a saturated carbon	-108.2	-106.3
N#CCNC(=O)C(CN)CBr -> C=C(CN)C(=O)NCC#N + hydrogen bromide, Br	loss of hydrogen bromide	64.8	19.6
N#CCNC(=O)C(CN)CBr + chlorine, ClCl -> N#CCNC(=O)C(Cl)(CN)CBr + hydrogen chloride, Cl	chlorination of a saturated carbon	-119.3	-114.6